Geometry and vibrations of C=C(C)C(=O)CCC(N)=O, C7H11NO2 (computed, gas phase, Å, at the energy minimum)

21
C=C(C)C(=O)CCC(N)=O C7H11NO2
C 0.0830 2.3421 -1.2306
O 0.8378 -0.8465 3.3721
C 1.4726 -1.1866 1.0915
H -1.5183 0.1375 -2.9372
C 0.5656 -1.3501 2.2972
H -1.9694 1.8441 -2.7628
H -0.8527 -2.2489 1.1429
O -0.6650 -1.0823 -0.6748
H 1.0239 0.9248 1.0173
C -0.5337 1.1591 -1.3367
H -2.5821 0.6183 -1.6376
H 1.3963 -2.0451 0.4264
C -1.7197 0.9341 -2.2227
C 1.1570 0.0931 0.3232
H 0.9361 2.4918 -0.5862
H 2.4861 -1.1257 1.4796
C -0.0659 -0.0260 -0.5642
N -0.5513 -2.0954 2.0901
H 1.9996 0.3616 -0.3177
H -0.2633 3.1971 -1.7941
H -1.2366 -2.0968 2.8244

Frequencies (harmonic, cm-1): 32, 51, 58, 142, 176, 195, 221, 316, 331, 365, 430, 466, 492, 545, 576, 586, 623, 701, 751, 768, 827, 934, 956, 959, 995, 1009, 1055, 1073, 1103, 1141, 1196, 1242, 1327, 1337, 1404, 1414, 1421, 1451, 1466, 1481, 1486, 1499, 1632, 1683, 1723, 1764, 3046, 3051, 3077, 3093, 3120, 3140, 3141, 3159, 3250, 3571, 3708
Zero-point energy: 459.1 kJ/mol
Entropy at 298.15 K (vibrations below 60 cm^-1 counted as 60): 432.2 J/(mol K)
Rotational constants (GHz): 2.642, 0.724, 0.642